**Conformers (computed, gas phase, atoms numbered as in the SMILES, hydrogens last, ±0.4 kJ/mol)**

**CCOc1cc(/N=C(\C=N/O)c2ccccc2)ncc1NC(C)=O**

conformer,shape,energy above the lowest (kJ/mol)
1,C1-C2-O3-C4 -179°; C2-O3-C4-C5 0°; C5-C6-N7-C8 139°; N7-C8-C9-N10 -78°; C9-N10-O11-H32 -180°,0.0
2,C1-C2-O3-C4 -77°; C2-O3-C4-C5 -6°; C5-C6-N7-C8 141°; N7-C8-C9-N10 -87°; C9-N10-O11-H32 -179°,3.7
3,C1-C2-O3-C4 79°; C2-O3-C4-C5 3°; C5-C6-N7-C8 139°; N7-C8-C9-N10 -85°; C9-N10-O11-H32 -179°,3.9
4,C1-C2-O3-C4 -179°; C2-O3-C4-C5 0°; C5-C6-N7-C8 133°; N7-C8-C9-N10 89°; C9-N10-O11-H32 -51°; hydrogen bond O11-H···N18 1.80 Å,5.6

**O=C(CCl)CC(=O)c1cccs1**

conformer,shape,energy above the lowest (kJ/mol)
1,O1-C2-C3-Cl4 148°; O1-C2-C5-C6 124°; C2-C5-C6-O7 -12°; C5-C6-C8-C9 -1°,0.0
2,O1-C2-C3-Cl4 113°; O1-C2-C5-C6 98°; C2-C5-C6-O7 89°; C5-C6-C8-C9 6°,2.5
3,O1-C2-C3-Cl4 148°; O1-C2-C5-C6 125°; C2-C5-C6-O7 -18°; C5-C6-C8-C9 175°,3.0
4,O1-C2-C3-Cl4 90°; O1-C2-C5-C6 -129°; C2-C5-C6-O7 -98°; C5-C6-C8-C9 -3°,7.9